A relaxed molecule, calculated positions (Å). Atoms in the order of the SMILES, hydrogens last

## N#CCCO/C=C/c1ccc(C#N)cc1

atom x y z
N1 2.848 -4.088 3.748
C2 3.046 -3.484 2.784
C3 3.254 -2.702 1.566
C4 2.027 -1.859 1.260
O5 2.325 -1.150 0.074
C6 1.346 -0.350 -0.409
C7 0.136 -0.142 0.126
C8 -0.868 0.743 -0.469
C9 -0.834 1.140 -1.812
C10 -1.793 1.994 -2.328
C11 -2.826 2.460 -1.511
C12 -3.828 3.333 -2.047
N13 -4.638 4.037 -2.483
C14 -2.888 2.058 -0.176
C15 -1.917 1.209 0.331
H16 4.123 -2.058 1.696
H17 3.456 -3.376 0.737
H18 1.822 -1.164 2.076
H19 1.150 -2.493 1.112
H20 1.674 0.134 -1.317
H21 -0.137 -0.610 1.062
H22 -0.064 0.764 -2.470
H23 -1.757 2.294 -3.366
H24 -3.693 2.409 0.452
H25 -1.967 0.905 1.368

Double bond: C6=C7
Triple bonds: N1#C2, C12#N13
Aromatic bonds: C8:C9, C8:C15, C9:C10, C10:C11, C11:C14, C14:C15